A distorted molecule: calculated positions (Å) and forces (eV/Å, ±0.009); atoms in the order of the SMILES, hydrogens last

CO/C(CC(C)=O)=N/C[Si](C)(C)C

Energy above the relaxed shape: 0.372 eV

atom x y z Fx Fy Fz
C1 -1.020 -2.796 1.682 0.008 0.004 0.002
O2 -0.178 -2.730 0.534 -0.005 0.030 0.022
C3 0.249 -1.488 0.201 0.037 -0.124 0.016
C4 1.157 -1.539 -0.999 1.632 -4.188 4.243
C5 2.624 -1.311 -0.660 0.043 -0.120 0.128
C6 3.130 -1.914 0.621 0.016 0.013 0.007
O7 3.337 -0.681 -1.407 -0.030 0.021 -0.036
N8 -0.096 -0.477 0.879 -0.022 0.030 0.012
C9 0.368 0.844 0.486 0.008 0.005 0.008
Si10 -1.028 1.813 -0.343 -0.001 0.004 0.005
C11 -0.387 3.520 -0.746 0.016 -0.006 0.010
C12 -2.470 1.911 0.835 0.000 -0.015 -0.004
C13 -1.539 0.928 -1.907 0.015 -0.002 -0.003
H14 -1.266 -3.845 1.800 -0.003 -0.005 0.002
H15 -0.499 -2.419 2.560 -0.001 0.000 -0.002
H16 -1.919 -2.202 1.532 -0.003 -0.003 0.000
H17 1.079 -2.535 -1.438 0.034 -0.036 0.069
H18 0.902 -0.895 -1.659 -1.722 4.384 -4.449
H19 4.215 -1.887 0.638 0.001 0.000 0.004
H20 2.764 -2.934 0.739 -0.001 0.008 -0.011
H21 2.737 -1.334 1.459 0.002 -0.008 -0.004
H22 0.650 1.383 1.394 -0.001 -0.004 -0.011
H23 1.252 0.836 -0.163 0.002 0.000 -0.006
H24 -1.156 4.123 -1.229 -0.010 0.006 -0.006
H25 -0.074 4.046 0.158 -0.001 -0.003 -0.012
H26 0.470 3.471 -1.419 -0.008 0.003 0.008
H27 -2.196 2.441 1.748 -0.003 0.002 0.003
H28 -3.312 2.436 0.382 -0.004 0.003 0.004
H29 -2.803 0.912 1.117 0.006 0.011 -0.004
H30 -0.734 0.921 -2.644 -0.006 -0.006 0.011
H31 -2.400 1.419 -2.362 0.002 -0.003 -0.002
H32 -1.821 -0.106 -1.700 0.000 0.000 -0.002